# Bond dissociation enthalpy by substituent, computed (isolated molecules, 298.15 K, ±1.8 kJ/mol)

substituent	molecule	product	bond dissociation enthalpy (kJ/mol)
4-methylphenyl	Cc1ccc(CC(N)CN)cc1	[CH2]c1ccc(C)cc1 + N[CH]CN	294
phenyl	NCC(N)Cc1ccccc1	N[CH]CN + [CH2]c1ccccc1	295
ethynyl	C#CCC(N)CN	C#C[CH2] + N[CH]CN	301
acetyl	CC(=O)CC(N)CN	[CH2]C(C)=O + N[CH]CN	324
tert-butyl	CC(C)(C)CC(N)CN	[CH2]C(C)(C)C + N[CH]CN	335
carboxy	NCC(N)CC(=O)O	N[CH]CN + [CH2]C(=O)O	339
H	CC(N)CN	[CH3] + N[CH]CN	345
benzyl	NCC(N)CCc1ccccc1	N[CH]CN + [CH2]Cc1ccccc1	346

substituent	molecule	product	bond dissociation enthalpy (kJ/mol)
ethynyl	C#CCC(N)CCC	C#C[CH2] + CCC[CH]N	306
dimethylamino	CCCC(N)CN(C)C	CCC[CH]N + [CH2]N(C)C	316
formyl	CCCC(N)CC=O	CCC[CH]N + [CH2]C=O	318
mercapto	CCCC(N)CS	CCC[CH]N + [CH2]S	326
cyano	CCCC(N)CC#N	CCC[CH]N + [CH2]C#N	326
acetamido	CCCC(N)CNC(C)=O	CCC[CH]N + [CH2]NC(C)=O	328
ethyl	CCCC(N)CCC	[CH2]CC + CCC[CH]N	344
acetoxy	CCCC(N)COC(C)=O	CCC[CH]N + [CH2]OC(C)=O	348

substituent	molecule	product	bond dissociation enthalpy (kJ/mol)
vinyl	C=CCNC(=O)CP(C)(C)=O	[CH2]C=C + CP(C)(=O)CC([NH])=O	348
dimethylamino	CN(C)CNC(=O)CP(C)(C)=O	[CH2]N(C)C + CP(C)(=O)CC([NH])=O	390
mercapto	CP(C)(=O)CC(=O)NCS	CP(C)(=O)CC([NH])=O + [CH2]S	392
H	CNC(=O)CP(C)(C)=O	[CH3] + CP(C)(=O)CC([NH])=O	406
methyl	CCNC(=O)CP(C)(C)=O	[CH2]C + CP(C)(=O)CC([NH])=O	411
bromo	CP(C)(=O)CC(=O)NCBr	CP(C)(=O)CC([NH])=O + [CH2]Br	415
nitro	CP(C)(=O)CC(=O)NC[N+](=O)[O-]	CP(C)(=O)CC([NH])=O + [CH2][N+](=O)[O-]	423
hydroxymethyl	CP(C)(=O)CC(=O)NCCO	CP(C)(=O)CC([NH])=O + [CH2]CO	431